Tautomers, computed (gas phase, 298.15 K, from a machine-learned potential, ±0.4 kcal/mol):

tautomer A	tautomer B	ΔH (A to B) (kcal/mol)	ΔG (A to B) (kcal/mol)
CCN(C)C(C)=O	C=C(O)N(C)CC	23.8	24.6
CN(C)C(=O)CC1CC1	CN(C)C(O)=CC1CC1	20.6	21.6
CN(C)C(=O)CC1CO1	CN(C)C(O)=CC1CO1	17.8	19.0